# Computed conformers (isolated molecules, atoms numbered as in the SMILES, hydrogens last, machine-learned potential, ±0.4 kJ/mol)

## CSc1c(F)cc(/C=N/O)cc1C#N

{"conformer": "1", "shape": "C1-S2-C3-C4 -56°; C6-C7-C8-N9 1°; C8-N9-O10-H20 180°", "relative_energy_kj_per_mol": 0.00}
{"conformer": "2", "shape": "C1-S2-C3-C4 50°; C6-C7-C8-N9 -179°; C8-N9-O10-H20 -180°", "relative_energy_kj_per_mol": 1.73}
{"conformer": "3", "shape": "C1-S2-C3-C4 -118°; C6-C7-C8-N9 180°; C8-N9-O10-H20 180°", "relative_energy_kj_per_mol": 2.08}

## CSc1c(F)cc(/C=N\O)cc1C#N

{"conformer": "1", "shape": "C1-S2-C3-C4 -50°; C6-C7-C8-N9 0°; C8-N9-O10-H20 180°", "relative_energy_kj_per_mol": 0.00}
{"conformer": "2", "shape": "C1-S2-C3-C4 -56°; C6-C7-C8-N9 2°; C8-N9-O10-H20 180°", "relative_energy_kj_per_mol": 0.07}
{"conformer": "3", "shape": "C1-S2-C3-C4 -51°; C6-C7-C8-N9 178°; C8-N9-O10-H20 -180°", "relative_energy_kj_per_mol": 1.42}
{"conformer": "4", "shape": "C1-S2-C3-C4 -57°; C6-C7-C8-N9 175°; C8-N9-O10-H20 -179°", "relative_energy_kj_per_mol": 1.56}

## C#CC/C(O)=C/C(=O)Cc1ccncc1

{"conformer": "1", "shape": "C2-C3-C4-O5 180°; C3-C4-O5-H19 180°; C4-C6-C7-O8 0°; C6-C7-C9-C10 -76°; C7-C9-C10-C11 -67°; hydrogen bond O5-H···O8 1.66 Å", "relative_energy_kj_per_mol": 0.00}
{"conformer": "2", "shape": "C2-C3-C4-O5 179°; C3-C4-O5-H19 180°; C4-C6-C7-O8 0°; C6-C7-C9-C10 -72°; C7-C9-C10-C11 -67°; hydrogen bond O5-H···O8 1.66 Å", "relative_energy_kj_per_mol": 0.03}
{"conformer": "3", "shape": "C2-C3-C4-O5 -178°; C3-C4-O5-H19 -180°; C4-C6-C7-O8 0°; C6-C7-C9-C10 -71°; C7-C9-C10-C11 115°; hydrogen bond O5-H···O8 1.66 Å", "relative_energy_kj_per_mol": 0.08}
{"conformer": "4", "shape": "C2-C3-C4-O5 -179°; C3-C4-O5-H19 180°; C4-C6-C7-O8 0°; C6-C7-C9-C10 -57°; C7-C9-C10-C11 -64°; hydrogen bond O5-H···O8 1.66 Å", "relative_energy_kj_per_mol": 0.40}
{"conformer": "5", "shape": "C2-C3-C4-O5 180°; C3-C4-O5-H19 180°; C4-C6-C7-O8 0°; C6-C7-C9-C10 -151°; C7-C9-C10-C11 -71°; hydrogen bond O5-H···O8 1.65 Å", "relative_energy_kj_per_mol": 3.39}

## C#CC/C(O)=C\C(=O)Cc1ccncc1

{"conformer": "1", "shape": "C2-C3-C4-O5 -1°; C3-C4-O5-H19 1°; C4-C6-C7-O8 0°; C6-C7-C9-C10 75°; C7-C9-C10-C11 -113°", "relative_energy_kj_per_mol": 0.00}
{"conformer": "2", "shape": "C2-C3-C4-O5 1°; C3-C4-O5-H19 -1°; C4-C6-C7-O8 0°; C6-C7-C9-C10 -78°; C7-C9-C10-C11 -71°", "relative_energy_kj_per_mol": 0.09}
{"conformer": "3", "shape": "C2-C3-C4-O5 -76°; C3-C4-O5-H19 176°; C4-C6-C7-O8 1°; C6-C7-C9-C10 64°; C7-C9-C10-C11 -122°", "relative_energy_kj_per_mol": 12.57}